**Tautomers, computed (gas phase, 298.15 K, ±1.7 kJ/mol)**

tautomer A	tautomer B	ΔH (A to B) (kJ/mol)	ΔG (A to B) (kJ/mol)
OC(F)=Cc1ccco1	O=C(F)Cc1ccco1	-65	-68